## Calculated bond dissociation enthalpies of C=CCC(O)CC(=O)O (gas phase, 298.15 K, ±2 kJ/mol)

bond,radicals formed,bond dissociation enthalpy (kJ/mol)
C-C,[CH]=C (vinyl radical) + [CH2]C(O)CC(=O)O,425.0
C-C,[CH2]C=C (allyl radical) + O=C(O)C[CH]O,302.5
C-O,C=CC[CH]CC(=O)O + [OH] (hydroxyl radical),411.0
C-C,C=CC[CH]O + [CH2]C(=O)O,352.4
C-C,[CH2]C(O)CC=C + O=[C]O,397.3
C-O,C=CCC(O)C[C]=O + [OH] (hydroxyl radical),461.3
C-H,[CH]=CCC(O)CC(=O)O + [H] (hydrogen atom),464.3
C-H,C=[C]CC(O)CC(=O)O + [H] (hydrogen atom),454.9
C-H,C=C[CH]C(O)CC(=O)O + [H] (hydrogen atom),365.6
C-H,C=CC[C](O)CC(=O)O + [H] (hydrogen atom),396.7
O-H,C=CCC([O])CC(=O)O + [H] (hydrogen atom),454.3
C-H,C=CCC(O)[CH]C(=O)O + [H] (hydrogen atom),404.4
O-H,C=CCC(O)CC([O])=O + [H] (hydrogen atom),464.4